Conformers, computed (gas phase, atoms numbered as in the SMILES, hydrogens last, ±0.4 kJ/mol)

**O=C(Cl)CCC(=O)c1ccc(Cl)cc1**

conformer,shape,ΔE (kJ/mol)
1,O1-C2-C4-C5 -12°; C2-C4-C5-C6 -69°; C4-C5-C6-O7 -5°; C5-C6-C8-C9 -178°,0.00
2,O1-C2-C4-C5 0°; C2-C4-C5-C6 180°; C4-C5-C6-O7 -2°; C5-C6-C8-C9 -1°,1.83

**O=C(Cl)CCC(=O)c1ccco1**

conformer,shape,ΔE (kJ/mol)
1,O1-C2-C4-C5 -11°; C2-C4-C5-C6 -69°; C4-C5-C6-O7 -5°; C5-C6-C8-C9 -180°,0.00
2,O1-C2-C4-C5 -1°; C2-C4-C5-C6 180°; C4-C5-C6-O7 -1°; C5-C6-C8-C9 180°,2.51
3,O1-C2-C4-C5 144°; C2-C4-C5-C6 -58°; C4-C5-C6-O7 3°; C5-C6-C8-C9 180°,4.90
4,O1-C2-C4-C5 -109°; C2-C4-C5-C6 -179°; C4-C5-C6-O7 5°; C5-C6-C8-C9 -180°,5.40
5,O1-C2-C4-C5 -10°; C2-C4-C5-C6 -70°; C4-C5-C6-O7 -8°; C5-C6-C8-C9 -2°,5.73

**O=C(F)CCC(=O)Br**

conformer,shape,ΔE (kJ/mol)
1,O1-C2-C4-C5 6°; C2-C4-C5-C6 69°; C4-C5-C6-O7 7°,0.00
2,O1-C2-C4-C5 0°; C2-C4-C5-C6 180°; C4-C5-C6-O7 0°,1.72
3,O1-C2-C4-C5 -3°; C2-C4-C5-C6 59°; C4-C5-C6-O7 -139°,5.32
4,O1-C2-C4-C5 -151°; C2-C4-C5-C6 60°; C4-C5-C6-O7 -3°,6.66
5,O1-C2-C4-C5 -123°; C2-C4-C5-C6 -178°; C4-C5-C6-O7 0°,7.23